A molecule relaxed and distorted, computed positions (Å). Atoms in the order of the SMILES, hydrogens last

# C=C(CO/C=C\Br)C(F)F

Relaxed:
{"atoms": ["C", "C", "C", "O", "C", "C", "Br", "C", "F", "F", "H", "H", "H", "H", "H", "H", "H"],
 "positions": [[-0.53, -1.0, -1.14], [-1.03, -0.05, -0.35], [-0.26, 1.12, 0.16], [1.13, 1.01, -0.13], [1.8, 0.19, 0.7], [2.97, -0.36, 0.39], [3.78, -0.11, -1.29], [-2.46, -0.13, 0.08], [-3.1, 1.03, -0.2], [-2.53, -0.28, 1.44], [-1.14, -1.82, -1.49], [0.5, -0.97, -1.46], [-0.59, 2.04, -0.32], [-0.41, 1.24, 1.24], [1.36, 0.0, 1.68], [3.52, -0.97, 1.08], [-3.01, -0.95, -0.38]]}

2.84 eV higher:
{"atoms": ["C", "C", "C", "O", "C", "C", "Br", "C", "F", "F", "H", "H", "H", "H", "H", "H", "H"],
 "positions": [[-0.47, -0.97, -1.17], [-1.03, 0.03, -0.47], [-0.17, 1.12, 0.21], [1.21, 1.07, -0.24], [1.68, 0.23, 0.72], [3.09, -0.38, 0.4], [3.65, -0.03, -1.21], [-2.44, -0.21, 0.11], [-3.04, 0.98, -0.29], [-2.52, -0.36, 1.37], [-1.06, -1.78, -1.57], [0.58, -1.1, -1.49], [-0.56, 2.05, -0.34], [-0.43, 1.27, 1.33], [1.39, -0.01, 1.76], [3.53, -1.05, 1.16], [-2.97, -1.06, -0.39]]}